## Calculated reaction enthalpies from bond strengths (isolated molecules, 298.15 K, bond dissociation enthalpies in kcal/mol, from a machine-learned potential, ±0.5 kcal/mol)

COC(=O)c1ccc(SC)cc1 + C (methane) -> COC (dimethyl ether) + CSc1ccc(C=O)cc1: ΔH 30.7 kcal/mol
  broken: O-C in COC(=O)c1ccc(SC)cc1 100.3, C-H in C (methane) 104.7
  formed: O-C in COC (dimethyl ether) 83.5, C-H in CSc1ccc(C=O)cc1 90.8

COCc1ccc(Cl)cc1 + F (hydrogen fluoride) -> Fc1ccc(Cl)cc1 + COC (dimethyl ether): ΔH 13.4 kcal/mol
  broken: C-C in COCc1ccc(Cl)cc1 99.6, F-H in F (hydrogen fluoride) 136.3
  formed: C-F in Fc1ccc(Cl)cc1 126.4, C-H in COC (dimethyl ether) 96.1